Enthalpies of isomers of C8H13FO, calculated (isolated molecules, 298.15 K, ±0.2 kcal/mol)

isomer                          ΔH relative to the lowest isomer listed (kcal/mol)
F[C@H]1CC[C@@H]([C@@H]2CO2)CC1  0.0
F[C@H]1CC[C@H]([C@@H]2CO2)CC1   0.1